**Bond lengths and angles (calculated, gas phase, atoms numbered as in the SMILES, hydrogens last)**

**C[C@@]1(Cl)[C@@H](C(N)=O)S[C@H](O)[C@]1(OC(F)(F)F)S(N)(=O)=O**

| bond | length (Å) |
| --- | --- |
| C1-C2 | 1.527 |
| C2-Cl3 | 1.796 |
| C2-C4 | 1.548 |
| C4-C5 | 1.530 |
| C5-N6 | 1.351 |
| C5=O7 | 1.215 |
| C4-S8 | 1.827 |
| S8-C9 | 1.841 |
| C9-O10 | 1.376 |
| C9-C11 | 1.546 |
| C11-O12 | 1.424 |
| O12-C13 | 1.355 |
| C13-F14 | 1.323 |
| C13-F15 | 1.329 |
| C13-F16 | 1.326 |
| C11-S17 | 1.883 |
| S17-N18 | 1.613 |
| S17=O19 | 1.431 |
| S17=O20 | 1.419 |
| C11-C2 | 1.552 |
| C1-H21 | 1.089 |
| C1-H22 | 1.085 |
| C1-H23 | 1.087 |
| C4-H24 | 1.085 |
| N6-H25 | 1.004 |
| N6-H26 | 1.004 |
| C9-H27 | 1.086 |
| O10-H28 | 0.969 |
| N18-H29 | 1.011 |
| N18-H30 | 1.009 |

| angle | value (degrees) |
| --- | --- |
| C1-C2-Cl3 | 106.1 |
| C1-C2-C4 | 111.9 |
| C1-C2-C11 | 110.8 |
| Cl3-C2-C4 | 110.8 |
| Cl3-C2-C11 | 110.3 |
| C4-C2-C11 | 106.9 |
| C2-C4-C5 | 111.5 |
| C2-C4-S8 | 105.8 |
| C5-C4-S8 | 115.7 |
| C4-C5-N6 | 117.2 |
| C4-C5-O7 | 119.2 |
| N6-C5-O7 | 123.6 |
| C4-S8-C9 | 95.3 |
| S8-C9-O10 | 112.1 |

**CC(=O)OC[C@@H](N)CS**

| bond | length (Å) |
| --- | --- |
| C1-C2 | 1.499 |
| C2=O3 | 1.204 |
| C2-O4 | 1.349 |
| O4-C5 | 1.438 |
| C5-C6 | 1.516 |
| C6-N7 | 1.456 |
| C6-C8 | 1.520 |
| C8-S9 | 1.813 |
| C1-H10 | 1.084 |
| C1-H11 | 1.088 |
| C1-H12 | 1.088 |
| C5-H13 | 1.088 |
| C5-H14 | 1.088 |
| C6-H15 | 1.097 |
| N7-H16 | 1.011 |
| N7-H17 | 1.012 |
| C8-H18 | 1.088 |
| C8-H19 | 1.090 |
| S9-H20 | 1.338 |

| angle | value (degrees) |
| --- | --- |
| C1-C2-O3 | 125.5 |
| C1-C2-O4 | 110.8 |
| O3-C2-O4 | 123.7 |
| C2-O4-C5 | 115.6 |
| O4-C5-C6 | 110.7 |
| C5-C6-N7 | 108.7 |
| C5-C6-C8 | 108.9 |
| N7-C6-C8 | 109.5 |
| C6-C8-S9 | 113.5 |

**O=C(CS)Nc1occ2ccc(C(=O)Nc3ncnc(Cl)n3)cc12**

| bond | length (Å) |
| --- | --- |
| O1=C2 | 1.216 |
| C2-C3 | 1.521 |
| C3-S4 | 1.809 |
| C2-N5 | 1.362 |
| N5-C6 | 1.384 |
| C6:O7 | 1.348 |
| O7:C8 | 1.368 |
| C8:C9 | 1.363 |
| C9:C10 | 1.431 |
| C10:C11 | 1.357 |
| C11:C12 | 1.441 |
| C12-C13 | 1.478 |
| C13=O14 | 1.212 |
| C13-N15 | 1.406 |
| N15-C16 | 1.370 |
| C16:N17 | 1.340 |
| N17:C18 | 1.324 |
| C18:N19 | 1.335 |
| N19:C20 | 1.324 |
| C20-Cl21 | 1.718 |
| C20:N22 | 1.319 |
| C12:C23 | 1.363 |
| C23:C24 | 1.419 |
| C24:C6 | 1.373 |
| C24:C9 | 1.446 |
| N22:C16 | 1.334 |
| C3-H25 | 1.086 |
| C3-H26 | 1.090 |
| S4-H27 | 1.338 |
| N5-H28 | 1.011 |
| C8-H29 | 1.073 |
| C10-H30 | 1.080 |
| C11-H31 | 1.080 |
| N15-H32 | 1.009 |
| C18-H33 | 1.082 |
| C23-H34 | 1.076 |

| angle | value (degrees) |
| --- | --- |
| O1-C2-C3 | 120.0 |
| O1-C2-N5 | 124.4 |
| C3-C2-N5 | 115.6 |
| C2-C3-S4 | 117.7 |
| C2-N5-C6 | 125.9 |
| N5-C6-O7 | 113.5 |
| N5-C6-C24 | 136.0 |
| O7-C6-C24 | 110.4 |
| C6-O7-C8 | 108.2 |
| O7-C8-C9 | 109.4 |
| C8-C9-C10 | 133.8 |
| C8-C9-C24 | 106.6 |
| C10-C9-C24 | 119.6 |
| C9-C10-C11 | 118.6 |

**CC(=O)N[C@@]12C[C@@H](OC3CC3)[C@@H]1NCS[C@@H]2[C@@H](C)c1ccnnc1**

| bond | length (Å) |
| --- | --- |
| C1-C2 | 1.507 |
| C2=O3 | 1.225 |
| C2-N4 | 1.355 |
| N4-C5 | 1.454 |
| C5-C6 | 1.548 |
| C6-C7 | 1.534 |
| C7-O8 | 1.408 |
| O8-C9 | 1.397 |
| C9-C10 | 1.499 |
| C10-C11 | 1.513 |
| C7-C12 | 1.544 |
| C12-N13 | 1.439 |
| N13-C14 | 1.438 |
| C14-S15 | 1.862 |
| S15-C16 | 1.814 |
| C16-C17 | 1.540 |
| C17-C18 | 1.525 |
| C17-C19 | 1.511 |
| C19:C20 | 1.382 |
| C20:C21 | 1.390 |
| C21:N22 | 1.332 |
| N22:N23 | 1.331 |
| N23:C24 | 1.332 |
| C12-C5 | 1.571 |
| C24:C19 | 1.397 |
| C16-C5 | 1.533 |
| C11-C9 | 1.486 |
| C1-H25 | 1.088 |
| C1-H26 | 1.088 |
| C1-H27 | 1.088 |
| N4-H28 | 1.005 |
| C6-H29 | 1.090 |
| C6-H30 | 1.084 |
| C7-H31 | 1.091 |
| C9-H32 | 1.085 |
| C10-H33 | 1.079 |
| C10-H34 | 1.078 |
| C11-H35 | 1.079 |
| C11-H36 | 1.079 |
| C12-H37 | 1.089 |
| N13-H38 | 1.013 |
| C14-H39 | 1.086 |
| C14-H40 | 1.089 |
| C16-H41 | 1.092 |
| C17-H42 | 1.094 |
| C18-H43 | 1.089 |
| C18-H44 | 1.088 |
| C18-H45 | 1.090 |
| C20-H46 | 1.083 |
| C21-H47 | 1.081 |
| C24-H48 | 1.081 |

| angle | value (degrees) |
| --- | --- |
| C1-C2-O3 | 121.8 |
| C1-C2-N4 | 116.2 |
| O3-C2-N4 | 122.0 |
| C2-N4-C5 | 122.3 |
| N4-C5-C6 | 113.0 |
| N4-C5-C12 | 113.6 |
| N4-C5-C16 | 110.3 |
| C6-C5-C12 | 88.3 |
| C6-C5-C16 | 119.6 |
| C12-C5-C16 | 110.5 |
| C5-C6-C7 | 90.5 |
| C6-C7-O8 | 113.2 |
| C6-C7-C12 | 89.8 |
| O8-C7-C12 | 117.0 |

**CC(=O)N[C@@]12C[C@@H](OC3CC3)[C@@H]1NCS[C@@H]2[C@H](C)c1ccnnc1**

| bond | length (Å) |
| --- | --- |
| C1-C2 | 1.509 |
| C2=O3 | 1.222 |
| C2-N4 | 1.360 |
| N4-C5 | 1.461 |
| C5-C6 | 1.544 |
| C6-C7 | 1.534 |
| C7-O8 | 1.415 |
| O8-C9 | 1.396 |
| C9-C10 | 1.502 |
| C10-C11 | 1.512 |
| C7-C12 | 1.554 |
| C12-N13 | 1.448 |
| N13-C14 | 1.449 |
| C14-S15 | 1.799 |
| S15-C16 | 1.821 |
| C16-C17 | 1.542 |
| C17-C18 | 1.532 |
| C17-C19 | 1.510 |
| C19:C20 | 1.377 |
| C20:C21 | 1.394 |
| C21:N22 | 1.328 |
| N22:N23 | 1.335 |
| N23:C24 | 1.328 |
| C12-C5 | 1.572 |
| C24:C19 | 1.401 |
| C16-C5 | 1.534 |
| C11-C9 | 1.485 |
| C1-H25 | 1.089 |
| C1-H26 | 1.088 |
| C1-H27 | 1.087 |
| N4-H28 | 1.005 |
| C6-H29 | 1.087 |
| C6-H30 | 1.090 |
| C7-H31 | 1.092 |
| C9-H32 | 1.085 |
| C10-H33 | 1.079 |
| C10-H34 | 1.079 |
| C11-H35 | 1.078 |
| C11-H36 | 1.079 |
| C12-H37 | 1.090 |
| N13-H38 | 1.012 |
| C14-H39 | 1.088 |
| C14-H40 | 1.095 |
| C16-H41 | 1.090 |
| C17-H42 | 1.094 |
| C18-H43 | 1.090 |
| C18-H44 | 1.090 |
| C18-H45 | 1.087 |
| C20-H46 | 1.082 |
| C21-H47 | 1.081 |
| C24-H48 | 1.083 |

| angle | value (degrees) |
| --- | --- |
| C1-C2-O3 | 122.0 |
| C1-C2-N4 | 115.4 |
| O3-C2-N4 | 122.6 |
| C2-N4-C5 | 122.1 |
| N4-C5-C6 | 108.8 |
| N4-C5-C12 | 106.9 |
| N4-C5-C16 | 109.5 |
| C6-C5-C12 | 87.6 |
| C6-C5-C16 | 119.4 |
| C12-C5-C16 | 122.5 |
| C5-C6-C7 | 89.4 |
| C6-C7-O8 | 109.3 |
| C6-C7-C12 | 88.6 |
| O8-C7-C12 | 115.8 |

**CC(=O)N[C@@]12C[C@@H](OC3CC3)[C@H]1NCS[C@H]2[C@@H](C)c1ccnnc1**

| bond | length (Å) |
| --- | --- |
| C1-C2 | 1.509 |
| C2=O3 | 1.225 |
| C2-N4 | 1.351 |
| N4-C5 | 1.448 |
| C5-C6 | 1.556 |
| C6-C7 | 1.562 |
| C7-O8 | 1.408 |
| O8-C9 | 1.396 |
| C9-C10 | 1.485 |
| C10-C11 | 1.513 |
| C7-C12 | 1.534 |
| C12-N13 | 1.440 |
| N13-C14 | 1.464 |
| C14-S15 | 1.822 |
| S15-C16 | 1.843 |
| C16-C17 | 1.532 |
| C17-C18 | 1.530 |
| C17-C19 | 1.507 |
| C19:C20 | 1.378 |
| C20:C21 | 1.394 |
| C21:N22 | 1.328 |
| N22:N23 | 1.336 |
| N23:C24 | 1.328 |
| C12-C5 | 1.537 |
| C24:C19 | 1.400 |
| C16-C5 | 1.527 |
| C11-C9 | 1.500 |
| C1-H25 | 1.086 |
| C1-H26 | 1.088 |
| C1-H27 | 1.089 |
| N4-H28 | 1.008 |
| C6-H29 | 1.089 |
| C6-H30 | 1.085 |
| C7-H31 | 1.093 |
| C9-H32 | 1.084 |
| C10-H33 | 1.079 |
| C10-H34 | 1.079 |
| C11-H35 | 1.080 |
| C11-H36 | 1.079 |
| C12-H37 | 1.101 |
| N13-H38 | 1.013 |
| C14-H39 | 1.088 |
| C14-H40 | 1.096 |
| C16-H41 | 1.095 |
| C17-H42 | 1.092 |
| C18-H43 | 1.091 |
| C18-H44 | 1.086 |
| C18-H45 | 1.089 |
| C20-H46 | 1.082 |
| C21-H47 | 1.081 |
| C24-H48 | 1.083 |

| angle | value (degrees) |
| --- | --- |
| C1-C2-O3 | 121.7 |
| C1-C2-N4 | 114.8 |
| O3-C2-N4 | 123.4 |
| C2-N4-C5 | 125.4 |
| N4-C5-C6 | 110.6 |
| N4-C5-C12 | 108.2 |
| N4-C5-C16 | 111.9 |
| C6-C5-C12 | 86.1 |
| C6-C5-C16 | 126.1 |
| C12-C5-C16 | 109.8 |
| C5-C6-C7 | 88.3 |
| C6-C7-O8 | 114.9 |
| C6-C7-C12 | 86.0 |
| O8-C7-C12 | 112.1 |